# Conformers, calculated (isolated molecules, atoms numbered as in the SMILES, hydrogens last, from a machine-learned potential, ±0.004 eV)

## C[S@@](=O)C[C@H]([SiH3])Br

conformer: shape, energy above the lowest (eV)
- 1: C1-S2-C4-C5 -173°; S2-C4-C5-Si6 52°, 0.000
- 2: C1-S2-C4-C5 -169°; S2-C4-C5-Si6 -66°, 0.017
- 3: C1-S2-C4-C5 55°; S2-C4-C5-Si6 173°, 0.065
- 4: C1-S2-C4-C5 -77°; S2-C4-C5-Si6 -89°, 0.103
- 5: C1-S2-C4-C5 158°; S2-C4-C5-Si6 -177°, 0.147

## C[Si](C)(C)[C@@H]1CC[C@@H](Br)C1

- 1: C1-Si2-C5-C6 58°, 0.000
- 2: C1-Si2-C5-C6 59°, 0.001
- 3: C1-Si2-C5-C6 -63°, 0.064

## Nc1ccc(C2=CCC[C@@H]2c2ccccc2)cc1

- 1: H19-N1-C2-C3 -26°; C4-C5-C6-C7 168°; C9-C10-C11-C12 94°, 0.000
- 2: H19-N1-C2-C3 -156°; C4-C5-C6-C7 164°; C9-C10-C11-C12 93°, 0.000

## C[Si](C)(C)c1cnnn1/C=N/O

- 1: C1-Si2-C5-C6 -119°; N8-N9-C10-N11 -178°; C10-N11-O12-H24 -179°, 0.000
- 2: C1-Si2-C5-C6 119°; N8-N9-C10-N11 1°; C10-N11-O12-H24 180°, 0.213

## C[Si](C)(C)c1cnnn1/C=N\O

- 1: C1-Si2-C5-C6 119°; N8-N9-C10-N11 0°; C10-N11-O12-H24 0°; hydrogen bond O12-H···N8 1.78 Å, 0.000
- 2: C1-Si2-C5-C6 22°; N8-N9-C10-N11 144°; C10-N11-O12-H24 -177°, 0.067
- 3: C1-Si2-C5-C6 -122°; N8-N9-C10-N11 53°; C10-N11-O12-H24 179°, 0.172
- 4: C1-Si2-C5-C6 0°; N8-N9-C10-N11 0°; C10-N11-O12-H24 -180°, 0.182

## CSc1ccc(N(C)OC(C)(C)C)cc1OC(F)(F)F

- 1: C1-S2-C3-C4 4°; C5-C6-N7-C8 67°; C6-N7-O9-C10 113°; N7-O9-C10-C11 63°; C14-C15-O16-C17 -74°, 0.000
- 2: C1-S2-C3-C4 116°; C5-C6-N7-C8 64°; C6-N7-O9-C10 115°; N7-O9-C10-C11 -62°; C14-C15-O16-C17 76°, 0.017
- 3: C1-S2-C3-C4 118°; C5-C6-N7-C8 -116°; C6-N7-O9-C10 115°; N7-O9-C10-C11 62°; C14-C15-O16-C17 76°, 0.028
- 4: C1-S2-C3-C4 -116°; C5-C6-N7-C8 119°; C6-N7-O9-C10 -116°; N7-O9-C10-C11 -179°; C14-C15-O16-C17 -5°, 0.051